Proton affinities, calculated (isolated molecules, 298.15 K, machine-learned potential, ±0.02 eV)

CS(=O)(=O)c1nnnn1C(=CCl)C(=O)OC(F)F

ion formed: atom, proton affinity (eV)
- CS(=O)(=O)c1[nH+]nnn1C(=CCl)C(=O)OC(F)F: N, 8.762
- CS(=O)(=O)c1n[nH+]nn1C(=CCl)C(=O)OC(F)F: N, 8.655
- CS(=O)(=[OH+])c1nnnn1C(=CCl)C(=O)OC(F)F: O, 8.228
- CS(=O)(=O)c1nnnn1C(=CCl)C(=[OH+])OC(F)F: O, 8.164
- CS(=O)(=O)c1nn[nH+]n1C(=CCl)C(=O)OC(F)F: N, 8.091

CS(=O)(=O)c1nnno1

- CS(=O)(=O)c1[nH+]nno1: N, 7.997
- CS(=O)(=O)c1n[nH+]no1: N, 7.507
- CS(=O)(=O)c1nn[nH+]o1: N, 7.095

CS(=O)(=O)c1nnon1

- CS(=O)(=[OH+])c1nnon1: O, 7.602
- CS(=O)(=O)c1non[nH+]1: N, 7.555
- CS(=O)(=O)c1nno[nH+]1: N, 7.359
- CS(=O)(=O)c1n[nH+]on1: N, 6.987

CS(=O)(=O)c1nnsn1

- CS(=O)(=O)c1nsn[nH+]1: N, 8.373
- CS(=O)(=[OH+])c1nnsn1: O, 8.008
- CS(=O)(=O)c1nns[nH+]1: N, 7.896
- CS(=O)(=O)c1n[nH+]sn1: N, 7.843

CS(=O)(=O)c1noc(OC2NCCCO2)n1

- CS(=O)(=O)c1noc(OC2[NH2+]CCCO2)n1: N, 9.216

CS(=O)(=O)c1nsc(O)c1S

- CS(=O)(=O)c1[nH+]sc(O)c1S: N, 8.954
- CS(=O)(=[OH+])c1nsc(O)c1S: O, 8.515
- CS(=O)(=O)c1nsc(O)c1[SH2+]: S, 8.091
- CS(=O)(=O)c1nsc([OH2+])c1S: O, 6.999

CS(=O)(=O)c1nsnc1OC1CCCCC1

- CS(=O)(=O)c1[nH+]snc1OC1CCCCC1: N, 8.751
- CS(=O)(=O)c1ns[nH+]c1OC1CCCCC1: N, 8.708
- CS(=O)(=[OH+])c1nsnc1OC1CCCCC1: O, 8.665
- CS(=O)(=O)c1nsnc1[OH+]C1CCCCC1: O, 8.524

CS(=O)(=O)c1oc(NO)nc1Cl

- CS(=O)(=O)c1oc(NO)[nH+]c1Cl: N, 8.985
- CS(=O)(=[OH+])c1oc(NO)nc1Cl: O, 8.348
- CS(=O)(=O)c1oc([NH2+]O)nc1Cl: N, 7.860